# Electron affinities of radicals, calculated (isolated molecules, 298.15 K, ±0.02 eV)

radical,anion,electron affinity (eV)
CCCC(=S)O[CH]C(=O)O,CCCC(=S)O[CH-]C(=O)O,2.258
CCCC(=S)OCC([O])=O,CCCC(=S)OCC(=O)[O-],3.980
CCCC(=S)O[CH]S(C)(=O)=O,CCCC(=S)O[CH-]S(C)(=O)=O,2.494
[CH2]S(=O)(=O)COC(=S)CCC,[CH2-]S(=O)(=O)COC(=S)CCC,2.656
[CH2]C(=O)NCC(=S)OCCC,[CH2-]C(=O)NCC(=S)OCCC,1.841